Computed bonds broken and formed (isolated molecules, 298.15 K, bond dissociation enthalpies in kJ/mol, ±2 kJ/mol):

COC(=O)C(C)Br + ClCl -> COC(=O)C(Cl)Br + CCl: ΔH -51 kJ/mol
  broken: C-C in COC(=O)C(C)Br 354, Cl-Cl in ClCl 242
  formed: C-Cl in COC(=O)C(Cl)Br 297, C-Cl in CCl 350

COCCC(Cl)Br + CCl -> CCC(Cl)Br + COCCl: ΔH -10 kJ/mol
  broken: C-C in COCCC(Cl)Br 364, C-Cl in CCl 350
  formed: C-C in CCC(Cl)Br 375, C-Cl in COCCl 349

CSC(Br)CC(C)=O + Br -> BrBr + CSCCC(C)=O: ΔH 51 kJ/mol
  broken: Br-C in CSC(Br)CC(C)=O 265, Br-H in Br 365
  formed: Br-Br in BrBr 192, C-H in CSCCC(C)=O 387

C[Si](C)(C)CCBr + BrBr -> BrCBr + C[Si](C)(C)CBr: ΔH -5 kJ/mol
  broken: C-C in C[Si](C)(C)CCBr 367, Br-Br in BrBr 192
  formed: C-Br in BrCBr 274, C-Br in C[Si](C)(C)CBr 290